**Bonds broken and formed (calculated, isolated molecules, 298.15 K, bond dissociation enthalpies in kJ/mol, from a machine-learned potential, ±2 kJ/mol)**

CC(=O)Oc1ccc(Cc2ccccc2)nc1 + hydrogen chloride (Cl) -> CC(=O)OCl + 2-benzylpyridine (c1ccc(Cc2ccccn2)cc1): ΔH 177.3 kJ/mol
  broken: O-C in CC(=O)Oc1ccc(Cc2ccccc2)nc1 417.7, Cl-H in hydrogen chloride (Cl) 431.1
  formed: O-Cl in CC(=O)OCl 196.7, C-H in 2-benzylpyridine (c1ccc(Cc2ccccn2)cc1) 474.8

CC(=O)Oc1ccc(Cl)cn1 + hydrogen fluoride (F) -> fluoromethane (CF) + O=COc1ccc(Cl)cn1: ΔH 89.5 kJ/mol
  broken: C-C in CC(=O)Oc1ccc(Cl)cn1 388.4, F-H in hydrogen fluoride (F) 570.3
  formed: C-F in fluoromethane (CF) 461.5, C-H in O=COc1ccc(Cl)cn1 407.7

CC(=O)Oc1ccc(Cl)nc1 + bromine (BrBr) -> hydrogen bromide (Br) + CC(=O)Oc1cnc(Cl)cc1Br: ΔH -38.9 kJ/mol
  broken: H-C in CC(=O)Oc1ccc(Cl)nc1 479.6, Br-Br in bromine (BrBr) 192.5
  formed: H-Br in hydrogen bromide (Br) 364.7, C-Br in CC(=O)Oc1cnc(Cl)cc1Br 346.3

CC(=O)Oc1ccc(O)cn1 + chloromethane (CCl) -> methyl acetate (COC(C)=O) + Oc1ccc(Cl)nc1: ΔH 7.0 kJ/mol
  broken: O-C in CC(=O)Oc1ccc(O)cn1 412.7, C-Cl in chloromethane (CCl) 349.7
  formed: O-C in methyl acetate (COC(C)=O) 364.8, C-Cl in Oc1ccc(Cl)nc1 390.6